Calculated acidities (gas phase, 298.15 K, from a machine-learned potential, ±0.5 kcal/mol):

O=C(CF)Nc1cccc(C(F)(F)F)c1:

ion formed	atom	deprotonation enthalpy (kcal/mol)
O=C(CF)[N-]c1cccc(C(F)(F)F)c1	N	338.0
O=C([CH-]F)Nc1cccc(C(F)(F)F)c1	C	360.7

CC(=O)Nc1cc(Br)n[nH]1:

ion formed	atom	deprotonation enthalpy (kcal/mol)
CC(=O)[N-]c1cc(Br)n[nH]1	N	332.0
CC(=O)Nc1cc(Br)n[n-]1	N	336.6
[CH2-]C(=O)Nc1cc(Br)n[nH]1	C	354.2

O=CCCc1cccs1:

ion formed	atom	deprotonation enthalpy (kcal/mol)
O=C[CH-]Cc1cccs1	C	357.9

COC(O)C(=O)OCS(C)(=O)=O:

ion formed	atom	deprotonation enthalpy (kcal/mol)
COC([O-])C(=O)OCS(C)(=O)=O	O	346.3
[CH2-]S(=O)(=O)COC(=O)C(O)OC	C	355.1
COC(O)C(=O)O[CH-]S(C)(=O)=O	C	356.1
CO[C-](O)C(=O)OCS(C)(=O)=O	C	356.6

CC(=O)CNC(=S)NC1CC1:

ion formed	atom	deprotonation enthalpy (kcal/mol)
CC(=O)C[N-]C(=S)NC1CC1	N	341.3
CC(=O)CNC(=S)[N-]C1CC1	N	341.5
CC(=O)[CH-]NC(=S)NC1CC1	C	343.7
[CH2-]C(=O)CNC(=S)NC1CC1	C	347.0

CC(CCC=O)P(C)(C)=O:

ion formed	atom	deprotonation enthalpy (kcal/mol)
CC(C[CH-]C=O)P(C)(C)=O	C	354.1